**Bond dissociation enthalpies, computed (gas phase, 298.15 K, ±0.6 kcal/mol)**

**C#CCC(=O)Nc1cccc(S(C)(=O)=O)c1**

bond: radicals formed; bond dissociation enthalpy (kcal/mol)
C-C: [C]#C + [CH2]C(=O)Nc1cccc(S(C)(=O)=O)c1; 122.4
C-C: C#C[CH2] + CS(=O)(=O)c1cccc(N[C]=O)c1; 77.8
C-N: C#CC[C]=O + CS(=O)(=O)c1cccc([NH])c1; 88.0
C-N: C#CCC([NH])=O + CS(=O)(=O)c1c[c]ccc1; 113.7
C-S: C#CCC(=O)Nc1c[c]ccc1 + C[S](=O)=O; 83.1
C-S: C#CCC(=O)Nc1cccc([S](=O)=O)c1 + [CH3]; 71.9
C-H: [C]#CCC(=O)Nc1cccc(S(C)(=O)=O)c1 + [H]; 133.8
C-H: C#C[CH]C(=O)Nc1cccc(S(C)(=O)=O)c1 + [H]; 86.3
N-H: C#CCC(=O)[N]c1cccc(S(C)(=O)=O)c1 + [H]; 100.7
C-H: C#CCC(=O)Nc1[c]ccc(S(C)(=O)=O)c1 + [H]; 113.6
C-H: C#CCC(=O)Nc1c[c]cc(S(C)(=O)=O)c1 + [H]; 113.1
C-H: C#CCC(=O)Nc1cc[c]c(S(C)(=O)=O)c1 + [H]; 115.0
C-H: C#CCC(=O)Nc1cccc(S([CH2])(=O)=O)c1 + [H]; 104.3
C-H: C#CCC(=O)Nc1[c]c(S(C)(=O)=O)ccc1 + [H]; 114.4

**C#Cc1cccc(NC(=O)CC(C)(C)C)c1**

C-C: [C]#C + CC(C)(C)CC(=O)Nc1c[c]ccc1; 139.6
C-N: C#Cc1c[c]ccc1 + CC(C)(C)CC([NH])=O; 110.4
C-N: C#Cc1cccc([NH])c1 + CC(C)(C)C[C]=O; 83.4
C-C: C#Cc1cccc(N[C]=O)c1 + [CH2]C(C)(C)C; 88.0
C-C: C#Cc1cccc(NC([CH2])=O)c1 + C[C](C)C; 83.0
C-C: C#Cc1cccc(NC(=O)C[C](C)C)c1 + [CH3]; 86.7
C-H: [C]#Cc1cccc(NC(=O)CC(C)(C)C)c1 + [H]; 130.6
C-H: C#Cc1[c]ccc(NC(=O)CC(C)(C)C)c1 + [H]; 114.7
C-H: C#Cc1c[c]cc(NC(=O)CC(C)(C)C)c1 + [H]; 112.8
C-H: C#Cc1cc[c]c(NC(=O)CC(C)(C)C)c1 + [H]; 113.5
N-H: C#Cc1cccc([N]C(=O)CC(C)(C)C)c1 + [H]; 97.6
C-H: C#Cc1cccc(NC(=O)[CH]C(C)(C)C)c1 + [H]; 94.6
C-H: C#Cc1cccc(NC(=O)CC([CH2])(C)C)c1 + [H]; 102.0
C-H: C#Cc1[c]c(NC(=O)CC(C)(C)C)ccc1 + [H]; 114.3

**C#Cc1cccc(NC(=O)CC(C)=O)c1**

C-C: [C]#C + CC(=O)CC(=O)Nc1c[c]ccc1; 139.5
C-N: C#Cc1c[c]ccc1 + CC(=O)CC([NH])=O; 112.9
C-N: C#Cc1cccc([NH])c1 + CC(=O)C[C]=O; 86.9
C-C: C#Cc1cccc(N[C]=O)c1 + [CH2]C(C)=O; 83.3
C-C: C#Cc1cccc(NC([CH2])=O)c1 + C[C]=O; 81.1
C-C: C#Cc1cccc(NC(=O)C[C]=O)c1 + [CH3]; 86.8
C-H: [C]#Cc1cccc(NC(=O)CC(C)=O)c1 + [H]; 130.5
C-H: C#Cc1[c]ccc(NC(=O)CC(C)=O)c1 + [H]; 114.6
C-H: C#Cc1c[c]cc(NC(=O)CC(C)=O)c1 + [H]; 112.8
C-H: C#Cc1cc[c]c(NC(=O)CC(C)=O)c1 + [H]; 113.9
N-H: C#Cc1cccc([N]C(=O)CC(C)=O)c1 + [H]; 99.6
C-H: C#Cc1cccc(NC(=O)[CH]C(C)=O)c1 + [H]; 90.6
C-H: C#Cc1cccc(NC(=O)CC([CH2])=O)c1 + [H]; 96.2
C-H: C#Cc1[c]c(NC(=O)CC(C)=O)ccc1 + [H]; 114.8

**C#Cc1cccc(NC(=O)CC(C)C)c1**

C-C: [C]#C + CC(C)CC(=O)Nc1c[c]ccc1; 139.6
C-N: C#Cc1c[c]ccc1 + CC(C)CC([NH])=O; 110.4
C-N: C#Cc1cccc([NH])c1 + CC(C)C[C]=O; 84.0
C-C: C#Cc1cccc(N[C]=O)c1 + [CH2]C(C)C; 88.3
C-C: C#Cc1cccc(NC([CH2])=O)c1 + C[CH]C; 84.7
C-C: C#Cc1cccc(NC(=O)C[CH]C)c1 + [CH3]; 88.1
C-H: [C]#Cc1cccc(NC(=O)CC(C)C)c1 + [H]; 130.6
C-H: C#Cc1[c]ccc(NC(=O)CC(C)C)c1 + [H]; 114.7
C-H: C#Cc1c[c]cc(NC(=O)CC(C)C)c1 + [H]; 112.9
C-H: C#Cc1cc[c]c(NC(=O)CC(C)C)c1 + [H]; 113.5
N-H: C#Cc1cccc([N]C(=O)CC(C)C)c1 + [H]; 97.2
C-H: C#Cc1cccc(NC(=O)[CH]C(C)C)c1 + [H]; 94.1
C-H: C#Cc1cccc(NC(=O)C[C](C)C)c1 + [H]; 97.0
C-H: C#Cc1cccc(NC(=O)CC([CH2])C)c1 + [H]; 101.7
C-H: C#Cc1[c]c(NC(=O)CC(C)C)ccc1 + [H]; 114.3

**C#Cc1cccc(NC(=O)CC(F)(F)F)c1**

C-C: [C]#C + O=C(CC(F)(F)F)Nc1c[c]ccc1; 139.6
C-N: C#Cc1c[c]ccc1 + [NH]C(=O)CC(F)(F)F; 111.4
C-N: C#Cc1cccc([NH])c1 + O=[C]CC(F)(F)F; 85.0
C-C: C#Cc1cccc(N[C]=O)c1 + [CH2]C(F)(F)F; 87.5
C-C: C#Cc1cccc(NC([CH2])=O)c1 + F[C](F)F; 94.1
C-F: C#Cc1cccc(NC(=O)C[C](F)F)c1 + [F]; 126.3
C-H: [C]#Cc1cccc(NC(=O)CC(F)(F)F)c1 + [H]; 131.1
C-H: C#Cc1[c]ccc(NC(=O)CC(F)(F)F)c1 + [H]; 114.8
C-H: C#Cc1c[c]cc(NC(=O)CC(F)(F)F)c1 + [H]; 113.0
C-H: C#Cc1cc[c]c(NC(=O)CC(F)(F)F)c1 + [H]; 113.8
N-H: C#Cc1cccc([N]C(=O)CC(F)(F)F)c1 + [H]; 100.0
C-H: C#Cc1cccc(NC(=O)[CH]C(F)(F)F)c1 + [H]; 100.0
C-H: C#Cc1[c]c(NC(=O)CC(F)(F)F)ccc1 + [H]; 114.6

**C#Cc1cccc(NC(=O)CC(N)=O)c1**

C-C: [C]#C + NC(=O)CC(=O)Nc1c[c]ccc1; 139.5
C-N: C#Cc1c[c]ccc1 + [NH]C(=O)CC(N)=O; 113.0
C-N: C#Cc1cccc([NH])c1 + NC(=O)C[C]=O; 87.3
C-C: C#Cc1cccc(N[C]=O)c1 + [CH2]C(N)=O; 87.0
C-C: C#Cc1cccc(NC([CH2])=O)c1 + N[C]=O; 86.0
C-N: C#Cc1cccc(NC(=O)C[C]=O)c1 + [NH2]; 102.1
C-H: [C]#Cc1cccc(NC(=O)CC(N)=O)c1 + [H]; 130.5
C-H: C#Cc1[c]ccc(NC(=O)CC(N)=O)c1 + [H]; 114.6
C-H: C#Cc1c[c]cc(NC(=O)CC(N)=O)c1 + [H]; 112.8
C-H: C#Cc1cc[c]c(NC(=O)CC(N)=O)c1 + [H]; 113.6
N-H: C#Cc1cccc([N]C(=O)CC(N)=O)c1 + [H]; 98.9
C-H: C#Cc1cccc(NC(=O)[CH]C(N)=O)c1 + [H]; 92.4
N-H: C#Cc1cccc(NC(=O)CC([NH])=O)c1 + [H]; 114.6
C-H: C#Cc1[c]c(NC(=O)CC(N)=O)ccc1 + [H]; 114.7